Computed bond lengths and angles of Nc1nccc(O)n1 (gas phase, atoms numbered as in the SMILES, hydrogens last):

{"bond": "N1-C2", "length_angstrom": 1.361}
{"bond": "C2:N3", "length_angstrom": 1.334}
{"bond": "N3:C4", "length_angstrom": 1.337}
{"bond": "C4:C5", "length_angstrom": 1.380}
{"bond": "C5:C6", "length_angstrom": 1.394}
{"bond": "C6-O7", "length_angstrom": 1.341}
{"bond": "C6:N8", "length_angstrom": 1.320}
{"bond": "N8:C2", "length_angstrom": 1.344}
{"bond": "N1-H9", "length_angstrom": 1.003}
{"bond": "N1-H10", "length_angstrom": 1.002}
{"bond": "C4-H11", "length_angstrom": 1.082}
{"bond": "C5-H12", "length_angstrom": 1.077}
{"bond": "O7-H13", "length_angstrom": 0.964}

{"angle": "N1-C2-N3", "value_degrees": 117.1}
{"angle": "N1-C2-N8", "value_degrees": 116.3}
{"angle": "N3-C2-N8", "value_degrees": 126.7}
{"angle": "C2-N3-C4", "value_degrees": 115.2}
{"angle": "N3-C4-C5", "value_degrees": 123.9}
{"angle": "C4-C5-C6", "value_degrees": 115.0}
{"angle": "C5-C6-O7", "value_degrees": 119.2}
{"angle": "C5-C6-N8", "value_degrees": 123.4}
{"angle": "O7-C6-N8", "value_degrees": 117.4}
{"angle": "C6-N8-C2", "value_degrees": 115.9}